**Geometry, calculated (gas phase, Å, at the energy minimum)**

17
C4H7BO4S
C 0.06 0.56 -0.82
C -0.82 1.55 1.30
H 0.50 -3.23 0.28
H 1.03 1.01 -0.62
H -1.62 2.25 3.33
B 1.30 -1.86 -0.78
C -1.06 1.34 -0.18
O 2.27 -1.42 -1.61
H -0.04 0.54 -1.91
H -2.02 0.83 -0.30
H -1.16 2.33 -0.64
S -2.27 2.12 2.17
O 1.28 -3.12 -0.29
O 0.25 1.39 1.83
H 2.93 -2.09 -1.80
C 0.11 -0.87 -0.35
O -0.76 -1.33 0.38

Structure: O=C(S)CCC(=O)B(O)O

16
C5H6O4S
H -0.98 -2.70 1.52
O -1.29 -0.94 0.56
O -0.15 -2.82 2.00
C 0.55 0.61 0.66
H 1.57 0.36 0.38
H -1.20 1.60 -0.15
C -0.18 -0.67 0.95
H -0.68 0.72 -3.97
H 0.62 1.16 1.60
C -0.16 1.43 -0.41
O 0.50 -0.29 -1.95
O 1.64 -1.50 2.29
H 0.31 2.41 -0.51
C 0.56 -1.70 1.82
S -1.00 1.60 -3.02
C -0.10 0.73 -1.75

Structure: O=C(S)CCC(=O)C(=O)O

23
C10H10O2S
C 0.23 2.80 -2.59
H 1.52 -0.07 1.57
H 0.71 1.99 0.66
C -0.03 1.53 -3.10
H 0.69 -1.70 3.21
C -0.03 0.43 -2.26
H 0.71 3.94 -0.83
C 0.24 -0.64 -0.04
H 0.23 3.66 -3.24
C 0.24 0.58 -0.90
H -0.23 -0.56 -2.64
O -2.00 -1.56 2.02
C 0.50 2.96 -1.23
S -1.20 -4.03 2.52
C 0.38 -1.80 2.17
C 0.51 1.85 -0.39
H 1.01 -2.57 1.72
H -0.19 0.25 1.85
H -0.24 1.41 -4.15
O 0.03 -1.74 -0.51
C -1.05 -2.28 2.18
C 0.51 -0.48 1.44
H -2.54 -4.00 2.54

Structure: O=C(S)CCC(=O)c1ccccc1

22
C9H9NO2S
H -1.92 -1.25 1.71
C -0.06 -1.13 0.65
C -0.35 2.92 -1.06
O 0.28 3.06 -0.04
H -1.12 -3.11 3.17
H -1.17 1.48 -2.41
H 1.93 -1.32 -0.18
C 1.57 -2.72 1.40
C -0.92 -1.65 1.61
H 0.67 -0.25 -1.97
C -0.20 1.73 -1.99
C 0.41 0.55 -1.26
C -0.54 -0.01 -0.23
H 0.45 2.05 -2.81
H 1.34 0.85 -0.76
C 1.21 -1.68 0.54
C -0.47 -2.69 2.41
N 0.75 -3.23 2.32
S -1.50 4.14 -1.66
O -1.66 0.42 -0.11
H -1.25 4.99 -0.67
H 2.55 -3.16 1.34

Structure: O=C(S)CCC(=O)c1ccncc1

25
C8H14O2Si
H 1.47 -0.78 -4.65
H -1.77 2.82 2.65
H 0.27 2.61 1.23
C 1.26 -0.72 0.61
C -2.18 0.81 1.87
H -2.74 0.39 1.05
H -0.10 -2.38 -3.73
O 0.89 0.37 -1.89
C 1.22 -0.80 -1.90
H 1.09 -2.49 -0.62
H 2.26 -2.80 -3.56
H -0.11 0.57 2.59
H 2.67 -1.75 -0.69
C -0.23 -0.54 0.77
C -1.93 2.33 1.70
C -0.60 2.00 1.00
H -0.71 1.92 -0.08
Si 1.22 -1.75 -3.57
H 1.63 -1.23 1.51
H 1.73 0.26 0.58
H -2.60 0.47 2.81
H -2.67 2.89 1.13
C -0.67 0.58 1.65
C 1.60 -1.53 -0.63
O -1.02 -1.26 0.18

Structure: O=C([SiH3])CCC(=O)C1CCC1